Deprotonation enthalpies (computed, gas phase, 298.15 K, ±0.02 eV):

**NCc1nc(S(=O)(=O)Nc2ncc3ccc(O)cc3n2)c[nH]1**

| ion formed | atom | deprotonation enthalpy (eV) |
| --- | --- | --- |
| NCc1nc(S(=O)(=O)Nc2ncc3ccc([O-])cc3n2)c[nH]1 | O | 14.083 |
| NCc1nc(S(=O)(=O)Nc2ncc3ccc(O)cc3n2)c[n-]1 | N | 14.376 |
| NCc1nc(S(=O)(=O)[N-]c2ncc3ccc(O)cc3n2)c[nH]1 | N | 14.602 |

**NCc1nc2ccccc2cc1CCO**

| ion formed | atom | deprotonation enthalpy (eV) |
| --- | --- | --- |
| NCc1nc2ccccc2cc1CC[O-] | O | 15.716 |
| [NH-]Cc1nc2ccccc2cc1CCO | N | 16.428 |

**NCc1nccc2n[nH]cc12**

| ion formed | atom | deprotonation enthalpy (eV) |
| --- | --- | --- |
| NCc1nccc2n[n-]cc12 | N | 14.534 |
| [NH-]Cc1nccc2n[nH]cc12 | N | 16.659 |

**NCc1nccnc1O**

| ion formed | atom | deprotonation enthalpy (eV) |
| --- | --- | --- |
| NCc1nccnc1[O-] | O | 14.690 |